**Conformers, calculated (gas phase, atoms numbered as in the SMILES, hydrogens last, machine-learned potential, ±0.004 eV)**

**CN(C)c1cncc(O)c1**

| conformer | shape | energy above the lowest (eV) |
| --- | --- | --- |
| 1 | C1-N2-C4-C5 -164°; C7-C8-O9-H19 0° | 0.000 |
| 2 | C1-N2-C4-C5 162°; C7-C8-O9-H19 179° | 0.038 |

**CN(C)c1cncc(S)c1**

| conformer | shape | energy above the lowest (eV) |
| --- | --- | --- |
| 1 | C1-N2-C4-C5 -163°; C7-C8-S9-H19 1° | 0.000 |
| 2 | C1-N2-C4-C5 -165°; C7-C8-S9-H19 152° | 0.027 |
| 3 | C1-N2-C4-C5 -163°; C7-C8-S9-H19 -100° | 0.034 |

**COC(=O)c1cncc(C(C)=O)c1**

| conformer | shape | energy above the lowest (eV) |
| --- | --- | --- |
| 1 | C1-O2-C3-O4 0°; O2-C3-C5-C6 0°; C8-C9-C10-C11 -180° | 0.000 |
| 2 | C1-O2-C3-O4 0°; O2-C3-C5-C6 -180°; C8-C9-C10-C11 1° | 0.000 |
| 3 | C1-O2-C3-O4 0°; O2-C3-C5-C6 -1°; C8-C9-C10-C11 0° | 0.011 |
| 4 | C1-O2-C3-O4 0°; O2-C3-C5-C6 180°; C8-C9-C10-C11 -179° | 0.021 |